# Geometry and vibrations of OC[C@@](CCl)(NC[C@@]12CCC[C@H]1C[C@H]1C[C@H]12)[C@@H]1CCSC1, C17H28ClNOS (calculated, isolated molecules, Å, at the energy minimum)

49
C17H28ClNOS
C 1.6186 1.7124 -1.5760
H -0.9492 -1.6752 -4.6774
H -0.1372 -3.0295 0.4251
H -2.2544 -1.5960 2.0248
H 2.0161 1.9603 -2.5577
C 0.2661 -0.0190 -2.7068
H -0.8639 3.1101 2.6496
H -0.9573 -3.5518 1.8761
H 0.2556 0.4284 -3.7091
C 0.1900 1.1647 -1.6976
H 1.2417 -0.0677 4.6051
C -0.2046 1.2295 3.6079
H 2.2810 1.0010 -1.0935
C -1.1298 0.9239 2.4312
H -1.2048 -2.9654 -3.4918
H -0.4929 3.7336 -1.1934
H -2.2019 1.0087 2.5396
C 0.7671 -2.2479 2.2740
C -0.6698 -2.0404 -3.6904
H -0.2050 2.6555 -3.2074
H 0.6952 -0.8643 0.0716
C -0.3177 2.1953 2.4683
H 1.6456 -2.0718 1.6514
Cl 1.7497 3.2135 -0.5972
H -0.8341 1.6247 -0.0218
H -0.6192 1.5223 4.5615
S 1.1242 -2.3771 -3.6606
H -1.8706 -0.4933 -2.7560
C -0.9097 -0.9878 -2.6197
H 1.8040 0.5526 3.0567
C 1.5148 -0.9085 -2.6551
C 0.2294 -0.9635 2.8779
H -1.8579 -1.3644 0.3233
H 2.3912 -0.4260 -3.0825
H 1.2379 0.5997 0.8704
H -1.6133 1.6912 -2.7445
C -1.4314 -1.4829 1.3175
C -0.7356 2.2070 -2.3606
H -0.9168 -1.4522 -1.6343
C -0.5492 -0.3059 1.7314
H -0.5593 -1.2739 3.5755
C 0.3429 0.0574 0.5348
C 0.9266 0.1893 3.5951
O -1.2348 3.1985 -1.4884
N -0.4370 0.7941 -0.4443
H 1.0398 -2.9931 3.0192
H 0.5268 2.3084 1.8043
H 1.7506 -1.2227 -1.6404
C -0.4576 -2.7016 1.4144

Harmonic vibrations (cm^-1): 20, 44, 65, 71, 86, 102, 120, 134, 153, 172, 179, 187, 199, 222, 251, 274, 288, 302, 322, 335, 367, 391, 397, 433, 456, 476, 485, 500, 524, 542, 598, 612, 677, 689, 702, 748, 758, 774, 778, 781, 797, 819, 836, 870, 881, 886, 890, 896, 905, 911, 914, 935, 947, 980, 990, 1002, 1006, 1020, 1030, 1044, 1069, 1082, 1083, 1087, 1088, 1106, 1110, 1119, 1128, 1148, 1154, 1168, 1176, 1178, 1195, 1206, 1214, 1214, 1239, 1242, 1256, 1262, 1273, 1282, 1287, 1292, 1301, 1304, 1315, 1320, 1322, 1328, 1358, 1364, 1365, 1374, 1386, 1396, 1398, 1428, 1442, 1478, 1482, 1490, 1495, 1498, 1501, 1504, 1506, 1509, 1512, 1526, 1536, 2967, 2979, 2991, 3011, 3046, 3048, 3051, 3058, 3064, 3065, 3069, 3086, 3088, 3090, 3103, 3107, 3112, 3117, 3118, 3122, 3130, 3139, 3156, 3173, 3182, 3228, 3525, 3809
Zero-point energy: 272.3 kcal/mol
Entropy at 298.15 K (vibrations below 60 cm^-1 counted as 60): 611.2 J/(mol K)
Rotational constants (GHz): 0.320, 0.220, 0.159